Calculated tautomeric equilibria (gas phase, 298.15 K, machine-learned potential, ±3 kJ/mol)

tautomer A	tautomer B	ΔH (A to B) (kJ/mol)	ΔG (A to B) (kJ/mol)
Cc1ccc2ccc(N(C)C)cc2n1	C=C1C=Cc2ccc(N(C)C)cc2N1	65.2	66.3
Cc1ccc2ccc(S(C)(=O)=O)cc2n1	C=C1C=Cc2ccc(S(C)(=O)=O)cc2N1	60.2	62.1